## Calculated proton affinities (gas phase, 298.15 K, ±0.02 eV)

### Cc1csc(O)n1

ion formed        atom  proton affinity (eV)
Cc1csc(O)[nH+]1   N     9.414
Cc1csc([OH2+])n1  O     7.228

### Cc1csc(S(C)(=O)=O)n1

ion formed                atom  proton affinity (eV)
Cc1csc(S(C)(=O)=O)[nH+]1  N     9.225
Cc1csc(S(C)(=O)=[OH+])n1  O     8.497

### Cc1csc([N+](=O)[O-])n1

ion formed                  atom  proton affinity (eV)
Cc1csc([N+](=O)[O-])[nH+]1  N     8.877

### Cc1cscn1

ion formed    atom  proton affinity (eV)
Cc1csc[nH+]1  N     9.502

### Cc1nc(C#N)cs1

ion formed         atom  proton affinity (eV)
Cc1nc(C#[NH+])cs1  N     8.366

### Cc1nc(C(C)(C)C)cs1

ion formed              atom  proton affinity (eV)
Cc1[nH+]c(C(C)(C)C)cs1  N     9.900

### Cc1nc(N(C)C)cs1

ion formed           atom  proton affinity (eV)
Cc1nc([NH+](C)C)cs1  N     9.687

### Cc1nc(S)cs1

ion formed        atom  proton affinity (eV)
Cc1nc([SH2+])cs1  S     8.189